Bond dissociation enthalpies, computed (gas phase, 298.15 K, some bonds left out, ±0.02 eV)

CC(=O)Cc1nn[nH]n1

bond: radicals formed, bond dissociation enthalpy (eV)
- N-H: CC(=O)CC1=N[N]N=N1 + [H], 4.768
- C-C: [CH2]C(C)=O + [c]1nn[nH]n1, 4.670
- C-H: [CH2]C(=O)Cc1nn[nH]n1 + [H], 4.163
- C-H: CC(=O)[CH]c1nn[nH]n1 + [H], 3.824
- C-C: [CH3] + O=[C]Cc1nn[nH]n1, 3.708
- C-C: C[C]=O + [CH2]c1nn[nH]n1, 3.212

CC(=O)Cc1nnno1

- C-H: [CH2]C(=O)Cc1nnno1 + [H], 4.155
- C-H: CC(=O)[CH]c1nnno1 + [H], 3.882
- C-C: [CH3] + O=[C]Cc1nnno1, 3.727
- C-C: C[C]=O + [CH2]c1nnno1, 3.177

CC(=O)Cn1cccn1

- C-H: CC(=O)Cn1c[c]cn1 + [H], 5.231
- C-H: CC(=O)Cn1[c]ccn1 + [H], 5.190
- C-H: CC(=O)Cn1cc[c]n1 + [H], 5.102
- C-H: [CH2]C(=O)Cn1cccn1 + [H], 4.155
- C-N: [CH2]C(C)=O + C1=C[N]N=C1, 3.870
- C-H: CC(=O)[CH]n1cccn1 + [H], 3.814
- C-C: [CH3] + O=[C]Cn1cccn1, 3.759
- C-C: C[C]=O + [CH2]n1cccn1, 3.314